# Calculated deprotonation enthalpies (gas phase, 298.15 K, ±0.6 kcal/mol)

## O=[N+]([O-])CNS(=O)(=O)c1cccc(C2CC2)c1

ion formed: atom | deprotonation enthalpy (kcal/mol)
O=[N+]([O-])C[N-]S(=O)(=O)c1cccc(C2CC2)c1: N | 329.9
O=[N+]([O-])[CH-]NS(=O)(=O)c1cccc(C2CC2)c1: C | 336.6

## O=[N+]([O-])CNS(=O)(=O)c1cccc(F)c1

O=[N+]([O-])C[N-]S(=O)(=O)c1cccc(F)c1: N | 325.9
O=[N+]([O-])[CH-]NS(=O)(=O)c1cccc(F)c1: C | 336.3

## O=[N+]([O-])CNS(=O)(=O)c1cccc([N+](=O)[O-])c1

O=[N+]([O-])C[N-]S(=O)(=O)c1cccc([N+](=O)[O-])c1: N | 320.4
O=[N+]([O-])[CH-]NS(=O)(=O)c1cccc([N+](=O)[O-])c1: C | 331.0

## O=[N+]([O-])c1cccc(S(=O)(=O)NCCl)c1

O=[N+]([O-])c1cccc(S(=O)(=O)[N-]CCl)c1: N | 322.9

## C#CCCOS(=O)(=O)c1ccccc1

[C-]#CCCOS(=O)(=O)c1ccccc1: C | 367.0

## C#CCOS(=O)(=O)c1ccccc1

[C-]#CCOS(=O)(=O)c1ccccc1: C | 361.6

## C#CCc1cccc(S(=O)(=O)OC)c1

[C-]#CCc1cccc(S(=O)(=O)OC)c1: C | 366.5

## CC(=O)CCOS(=O)(=O)c1ccccc1

[CH2-]C(=O)CCOS(=O)(=O)c1ccccc1: C | 353.8